Reaction enthalpies from bond strengths, computed (gas phase, 298.15 K, bond dissociation enthalpies in kJ/mol, machine-learned potential, ±2 kJ/mol)

NC(=O)C=CC[N+](=O)[O-] + [H][H] → C=CC[N+](=O)[O-] + NC=O
Broken: C-C in NC(=O)C=CC[N+](=O)[O-] 417.3, H-H in [H][H] 435.4
Formed: C-H in C=CC[N+](=O)[O-] 467.7, C-H in NC=O 392.6
ΔH = 852.7 - 860.3 = -7.6 kJ/mol

CCC(C)(C)C=O + Br → O=CBr + CCC(C)C
Broken: C-C in CCC(C)(C)C=O 340.5, Br-H in Br 364.7
Formed: C-Br in O=CBr 283.1, C-H in CCC(C)C 405.5
ΔH = 705.2 - 688.6 = 16.6 kJ/mol